Acidities (computed, gas phase, 298.15 K, from a machine-learned potential, ±0.5 kcal/mol)

CCc1cnc(C(N)=O)cn1

ion formed: atom | deprotonation enthalpy (kcal/mol)
CCc1cnc(C([NH-])=O)cn1: N | 357.6

O=CN1CCCC(NNCCO)C1

O=CN1CCCC([N-]NCCO)C1: N | 362.3
O=CN1CCCC(NNCC[O-])C1: O | 363.9
O=CN1CCCC(N[N-]CCO)C1: N | 371.1

O=CCC(=O)C1CCC1

O=C[CH-]C(=O)C1CCC1: C | 336.2
O=CCC(=O)[C-]1CCC1: C | 358.7

COC(C)(O)C=O

COC(C)([O-])C=O: O | 355.9

N#Cc1c[nH]c(C(=O)O)n1

N#Cc1c[n-]c(C(=O)O)n1: N | 317.4
N#Cc1c[nH]c(C(=O)[O-])n1: O | 325.8

NC(N)c1cc(Br)no1

[NH-]C(N)c1cc(Br)no1: N | 373.5

COCCCCCNC(C)=O

COCCCCC[N-]C(C)=O: N | 357.4
[CH2-]C(=O)NCCCCCOC: C | 372.4

OCc1ccc(-c2ccccc2)cn1

[O-]Cc1ccc(-c2ccccc2)cn1: O | 368.3

N#CCC(O)=CCc1ccccc1

N#CCC([O-])=CCc1ccccc1: O | 338.0
N#C[CH-]C(O)=CCc1ccccc1: C | 349.0

COC(=O)c1csc(C(=O)O)n1

COC(=O)c1csc(C(=O)[O-])n1: O | 330.9

COC(=O)COC(=O)OCC(=O)O

COC(=O)COC(=O)OCC(=O)[O-]: O | 331.9
COC(=O)[CH-]OC(=O)OCC(=O)O: C | 356.1
COC(=O)COC(=O)O[CH-]C(=O)O: C | 362.1